**Proton affinities, calculated (isolated molecules, 298.15 K, from a machine-learned potential, ±2 kJ/mol)**

NC=CC=CC1CC1:

{"ion_formed": "[NH3+]C=CC=CC1CC1", "atom": "N", "proton_affinity_kj_per_mol": 889}

NNC(S)C(=O)O:

{"ion_formed": "[NH3+]NC(S)C(=O)O", "atom": "N", "proton_affinity_kj_per_mol": 897}
{"ion_formed": "N[NH2+]C(S)C(=O)O", "atom": "N", "proton_affinity_kj_per_mol": 883}

COOC=CCC(=O)O:

{"ion_formed": "COOC=CCC(O)=[OH+]", "atom": "O", "proton_affinity_kj_per_mol": 857}

C#Cc1cncc(N)c1:

{"ion_formed": "C#Cc1c[nH+]cc(N)c1", "atom": "N", "proton_affinity_kj_per_mol": 946}
{"ion_formed": "C#Cc1cncc([NH3+])c1", "atom": "N", "proton_affinity_kj_per_mol": 846}

C=CC([SiH3])S(C)=O:

{"ion_formed": "C=CC([SiH3])S(C)=[OH+]", "atom": "O", "proton_affinity_kj_per_mol": 899}

NCC(CC=O)CCO:

{"ion_formed": "[NH3+]CC(CC=O)CCO", "atom": "N", "proton_affinity_kj_per_mol": 994}